Conformers (computed, isolated molecules, atoms numbered as in the SMILES, hydrogens last, ±0.1 kcal/mol)

**C[C@@H]1C[C@H](F)O[C@@H](/C=N\O)N1**

conformer: shape, energy above the lowest (kcal/mol)
1: O6-C7-C8-N9 -149°; C8-N9-O10-H21 178°; C1 on C2 axial; F5 on C4 axial; C8 on C7 equatorial, 0.00
2: O6-C7-C8-N9 175°; C8-N9-O10-H21 -19°; C1 on C2 axial; F5 on C4 axial; C8 on C7 equatorial; hydrogen bond O10-H···N11 1.90 Å, 0.57
3: O6-C7-C8-N9 161°; C8-N9-O10-H21 -6°; C1 on C2 equatorial; F5 on C4 equatorial; C8 on C7 axial; hydrogen bond O10-H···N11 1.82 Å, 1.14
4: O6-C7-C8-N9 69°; C8-N9-O10-H21 -180°; C1 on C2 axial; F5 on C4 axial; C8 on C7 equatorial; hydrogen bond N11-H···O10 2.14 Å, 1.15
5: O6-C7-C8-N9 -152°; C8-N9-O10-H21 177°, 2.31

**OCCNNc1ncns1**

1: H11-O1-C2-C3 82°; O1-C2-C3-N4 -60°; C2-C3-N4-N5 -63°; C3-N4-N5-C6 102°; N4-N5-C6-N7 -18°; hydrogen bond O1-H···N7 1.98 Å, 0.00
2: H11-O1-C2-C3 174°; O1-C2-C3-N4 -63°; C2-C3-N4-N5 175°; C3-N4-N5-C6 141°; N4-N5-C6-N7 167°, 2.52
3: H11-O1-C2-C3 -69°; O1-C2-C3-N4 -57°; C2-C3-N4-N5 73°; C3-N4-N5-C6 147°; N4-N5-C6-N7 166°, 3.10
4: H11-O1-C2-C3 45°; O1-C2-C3-N4 -61°; C2-C3-N4-N5 173°; C3-N4-N5-C6 88°; N4-N5-C6-N7 -13°, 3.12

**CC/C=C\C(=O)CC(C)=O**

1: C1-C2-C3-C4 95°; C3-C4-C5-O6 -19°; C4-C5-C7-C8 82°; C5-C7-C8-C9 85°, 0.00
2: C1-C2-C3-C4 -89°; C3-C4-C5-O6 9°; C4-C5-C7-C8 74°; C5-C7-C8-C9 80°, 0.32
3: C1-C2-C3-C4 -130°; C3-C4-C5-O6 -19°; C4-C5-C7-C8 81°; C5-C7-C8-C9 84°, 0.34
4: C1-C2-C3-C4 139°; C3-C4-C5-O6 8°; C4-C5-C7-C8 77°; C5-C7-C8-C9 80°, 0.61

**Clc1ccc2sccc2c1CCN[C@@H]1CC[C@@H]2CCN[C@@H]21**

1: C9-C10-C11-C12 72°; C10-C11-C12-N13 65°; C11-C12-N13-C14 -163°; C12-N13-C14-C15 -174°, 0.00
2: C9-C10-C11-C12 93°; C10-C11-C12-N13 -59°; C11-C12-N13-C14 97°; C12-N13-C14-C15 -162°, 0.75
3: C9-C10-C11-C12 90°; C10-C11-C12-N13 178°; C11-C12-N13-C14 -176°; C12-N13-C14-C15 -64°, 1.02
4: C9-C10-C11-C12 91°; C10-C11-C12-N13 -177°; C11-C12-N13-C14 -176°; C12-N13-C14-C15 -174°, 1.38
5: C9-C10-C11-C12 88°; C10-C11-C12-N13 -180°; C11-C12-N13-C14 62°; C12-N13-C14-C15 -176°, 2.07